**Isomers (calculated, gas phase, 298.15 K)**

C12H22N6 (±0.8 kcal/mol)

isomer: relative enthalpy (kcal/mol)
CN[C@H]1CC[C@@H]2CCC[C@]2(CNc2nn[nH]n2)C1: 0.0
c1nncn1CN[C@H]1CNC[C@H]2CNCCC[C@H]21: 3.3
CC(C)NN[C@H]1CCC[C@H](NN)c2nccnc21: 20.2

C2H7BrSi (±0.2 kcal/mol)

C[SiH2]CBr: 0.0
C[C@H]([SiH3])Br: 9.5
[SiH3]CCBr: 9.6

C8H16N2O2S2 (±0.2 kcal/mol)

NS(=O)(=O)[C@]12CCCN[C@H]1SCCC2: 0.0
NS(=O)(=O)[C@]12CCCN[C@@H]1SCCC2: 2.2

C11H20BrN3O4 (±0.3 kcal/mol)

NN[C@]1(CCO)C[C@@H](Br)[C@H](C(=O)O[C@@H]2CCCO2)N1: 0.0
NN[C@]1(CCO)C[C@H](Br)[C@@H](C(=O)O[C@H]2CCCO2)N1: 1.3
NN[C@]1(CCO)C[C@H](Br)[C@H](C(=O)O[C@@H]2CCCO2)N1: 1.9
NN[C@]1(CCO)C[C@H](Br)[C@H](C(=O)O[C@H]2CCCO2)N1: 2.7

C15H24N2O2S (±0.3 kcal/mol)

O/N=C/N1CC[C@H](/C=C/[C@@H]2SC[C@@H]3CCCCC[C@H]32)O1: 0.0
O/N=C/N1CC[C@H](/C=C/[C@@H]2SC[C@H]3CCCCC[C@H]32)O1: 1.2
O/N=C\N1CC[C@H](/C=C/[C@H]2SC[C@@H]3CCCCC[C@@H]32)O1: 3.5
O/N=C/N1CC[C@H](/C=C/[C@H]2SC[C@H]3CCCCC[C@H]32)O1: 3.5

C7H10F2OS (±0.2 kcal/mol)

C[S@](=O)[C@@H]1CCC=C1C(F)F: 0.0
C[S@](=O)[C@H]1CCC=C1C(F)F: 0.2

C12H15N3O3S (±0.8 kcal/mol)

COC(=O)[C@]1(C(=O)Nc2cccnc2)CCSCN1: 0.0
NC(=O)c1cnc(S(=O)(=O)[C@H]2C[C@@H]3CCC[C@@H]32)nc1: 25.0
COc1ccc(S(N)(=O)=O)c(CNc2cc[nH]c2)c1: 27.0

C19H30N4O (±0.3 kcal/mol)

C/C(=N/O)[C@H]1C[C@](/C=C/c2ccccn2)(CN)CCC[C@H]1N(C)C: 0.0
C/C(=N/O)[C@H]1C[C@@](/C=C\c2ccccn2)(CN)CCC[C@@H]1N(C)C: 0.8
C/C(=N/O)[C@H]1C[C@](/C=C\c2ccccn2)(CN)CCC[C@@H]1N(C)C: 2.1
C/C(=N/O)[C@H]1C[C@@](/C=C\c2ccccn2)(CN)CCC[C@H]1N(C)C: 3.5